## Geometry and vibrations, computed (gas phase, Å, at the energy minimum)

### N#CCCC#C[C@@H]1CO1, C7H7NO

16
C7H7NO
H 1.264 0.447 2.146
H 2.388 -0.850 0.321
C 0.701 -0.270 1.550
H 1.107 -2.050 0.382
H -2.777 0.072 -1.793
N 2.911 -2.566 2.911
C -2.415 1.018 -2.173
C 1.660 -1.324 0.976
O -1.148 0.961 -2.822
H -0.012 -0.753 2.218
C -1.228 1.612 -1.549
C -0.564 0.956 -0.449
C -0.005 0.420 0.476
H -3.143 1.667 -2.641
C 2.369 -2.028 2.044
H -1.108 2.687 -1.597

Frequencies (harmonic, cm-1): 9, 53, 60, 135, 156, 221, 302, 375, 408, 494, 518, 567, 740, 770, 847, 905, 952, 1003, 1040, 1041, 1094, 1155, 1165, 1194, 1212, 1281, 1295, 1322, 1388, 1420, 1482, 1495, 1525, 2300, 2321, 3062, 3079, 3102, 3118, 3130, 3159, 3218
Zero-point energy: 3.355 eV
Entropy at 298.15 K (vibrations below 60 cm^-1 counted as 60): 407.6 J/(mol K)
Rotational constants (GHz): 7.428, 0.501, 0.486

### CC[C@@H](CN)Cc1ccc(N)cc1, C11H18N2

31
C11H18N2
H 2.359 -3.205 -3.921
H -0.787 1.515 2.876
C -1.428 0.711 2.504
H 0.595 -0.918 1.948
H -3.539 0.358 2.167
H -3.194 1.321 3.602
H -1.266 -0.134 3.178
H -0.839 3.082 1.217
C 0.507 -0.157 1.168
H 1.121 0.691 1.470
C 2.219 -0.423 -2.224
N -0.407 2.613 0.431
H 2.808 0.204 -2.881
H 2.035 1.082 -0.711
C 1.132 -2.510 -1.758
C -2.889 1.135 2.573
C -1.161 1.408 0.076
H -3.075 2.047 2.006
C 0.702 -2.006 -0.538
N 2.281 -2.203 -3.877
C 1.783 0.070 -1.000
H -0.426 3.271 -0.337
H -1.567 -0.548 0.780
C 1.898 -1.722 -2.618
H 0.874 -3.521 -2.049
C -0.957 0.302 1.108
H -2.233 1.592 -0.046
H 3.112 -1.766 -4.241
C 1.016 -0.709 -0.133
H 0.114 -2.639 0.115
H -0.789 1.059 -0.887

Frequencies (harmonic, cm-1): 37, 43, 60, 89, 139, 172, 215, 234, 240, 259, 292, 314, 333, 355, 403, 418, 470, 506, 554, 571, 653, 658, 730, 774, 788, 811, 830, 840, 850, 862, 915, 931, 951, 973, 989, 1035, 1039, 1067, 1078, 1087, 1111, 1142, 1173, 1197, 1207, 1220, 1240, 1282, 1299, 1304, 1325, 1343, 1356, 1366, 1393, 1397, 1418, 1429, 1470, 1487, 1500, 1506, 1513, 1526, 1558, 1633, 1657, 1659, 1674, 2995, 3008, 3026, 3032, 3035, 3061, 3083, 3091, 3106, 3113, 3159, 3165, 3177, 3183, 3504, 3561, 3587, 3661
Zero-point energy: 7.532 eV
Entropy at 298.15 K (vibrations below 60 cm^-1 counted as 60): 485.6 J/(mol K)
Rotational constants (GHz): 1.892, 0.367, 0.337

### COC/C=C/[C@@H](S)C=O, C6H10O2S

19
C6H10O2S
H 2.854 -1.735 -2.133
H -1.417 -0.809 1.843
O -2.125 2.277 1.667
H -0.943 -1.518 -0.401
C 2.142 -1.018 -1.736
H 2.041 -1.166 -0.659
C -0.075 -0.306 -2.024
H 0.766 1.442 2.736
C -0.549 -0.531 -0.622
H -0.098 1.383 0.111
C -1.936 1.225 2.223
H 0.295 0.720 -2.130
H 2.512 -0.003 -1.916
C -0.493 0.398 0.332
O 0.921 -1.233 -2.412
H -2.435 0.974 3.173
H -0.895 -0.449 -2.727
S 0.401 0.171 2.949
C -0.963 0.177 1.726

Frequencies (harmonic, cm-1): 30, 62, 80, 101, 120, 173, 223, 249, 260, 298, 366, 396, 430, 516, 673, 729, 827, 890, 922, 951, 989, 1002, 1036, 1101, 1148, 1177, 1187, 1215, 1224, 1258, 1309, 1326, 1360, 1404, 1412, 1478, 1496, 1500, 1519, 1720, 1774, 2693, 2959, 2998, 3001, 3063, 3073, 3093, 3144, 3146, 3164
Zero-point energy: 4.108 eV
Entropy at 298.15 K (vibrations below 60 cm^-1 counted as 60): 440.4 J/(mol K)
Rotational constants (GHz): 2.212, 0.637, 0.528

### COC/C=C\[C@@H](S)C=O, C6H10O2S

19
C6H10O2S
C 0.315 -0.367 2.269
O -1.416 1.678 0.088
H -0.160 0.588 2.508
H 0.337 0.198 -2.981
H -0.319 -1.183 2.604
H -1.890 0.178 -2.197
H -0.453 -2.195 -0.523
S -1.440 -1.959 -1.395
O 0.475 -0.507 0.871
C 1.265 0.486 -1.149
C 1.312 0.508 0.345
H 2.338 0.349 0.693
H 2.191 0.732 -1.653
H -2.219 -0.122 0.523
C -1.175 -0.160 -1.440
H 0.978 1.486 0.715
C 0.204 0.200 -1.907
H 1.280 -0.425 2.779
C -1.623 0.515 -0.151

Frequencies (harmonic, cm-1): 79, 99, 139, 156, 175, 212, 214, 250, 292, 332, 364, 447, 460, 519, 688, 719, 828, 867, 919, 954, 982, 1017, 1032, 1055, 1108, 1157, 1189, 1223, 1235, 1257, 1281, 1326, 1389, 1412, 1443, 1479, 1500, 1506, 1521, 1703, 1769, 2705, 2957, 2989, 3006, 3031, 3037, 3069, 3141, 3166, 3186
Zero-point energy: 4.128 eV
Entropy at 298.15 K (vibrations below 60 cm^-1 counted as 60): 415.4 J/(mol K)
Rotational constants (GHz): 1.703, 1.086, 1.044

### CC(=O)NCNC(=O)Cc1cccs1, C9H12N2O2S

26
C9H12N2O2S
C 1.302 -2.525 -0.710
C -1.771 -0.272 -2.010
S -0.075 -2.237 1.423
H -2.835 -0.209 -1.789
H 2.363 0.528 1.800
H 1.677 -2.909 -1.646
H -1.312 3.015 1.016
C 1.818 -1.373 -0.055
O 0.031 1.306 -2.041
H 1.176 1.729 0.139
C -1.015 0.937 -1.531
C 0.274 -3.097 -0.017
H -1.618 -0.384 -3.078
N -1.555 1.596 -0.463
C 1.177 -1.094 1.121
C 0.268 1.067 1.828
O -0.755 1.028 2.486
H -0.291 -3.977 -0.272
N 0.454 1.953 0.806
C 1.399 0.076 2.034
H 1.393 -0.226 3.079
H -2.247 1.115 0.086
H -1.358 -1.149 -1.508
C -0.725 2.561 0.226
H -0.401 3.316 -0.482
H 2.629 -0.772 -0.440

Frequencies (harmonic, cm-1): 21, 33, 47, 56, 86, 92, 102, 165, 199, 254, 284, 327, 382, 430, 491, 500, 518, 565, 578, 603, 610, 655, 681, 712, 729, 755, 803, 832, 858, 872, 913, 917, 955, 1003, 1058, 1063, 1077, 1093, 1099, 1125, 1156, 1194, 1272, 1278, 1299, 1308, 1346, 1396, 1404, 1421, 1471, 1477, 1479, 1481, 1494, 1534, 1537, 1576, 1743, 1753, 3047, 3068, 3120, 3126, 3132, 3164, 3182, 3207, 3226, 3252, 3599, 3627
Zero-point energy: 5.636 eV
Entropy at 298.15 K (vibrations below 60 cm^-1 counted as 60): 504.9 J/(mol K)
Rotational constants (GHz): 0.817, 0.557, 0.425

### CNc1nc2c(n1B(O)O)SC[C@@H]2S(=O)(=O)N[C@@]1(OC)CC[C@@H]1Cl, C11H18BClN4O5S2

42
C11H18BClN4O5S2
H -2.263 -2.452 0.637
H -5.484 0.316 -1.227
H -0.194 1.310 3.221
H 0.519 0.732 4.747
N 0.853 0.305 0.938
H -0.852 -3.082 -0.231
C 2.101 0.163 -2.600
H 0.454 -1.095 -1.837
C 2.775 0.059 -0.208
N 1.810 0.587 3.128
H 2.146 1.222 -2.846
H -3.382 0.250 0.860
H 2.072 -0.431 -3.508
H 3.709 -0.169 3.497
O 0.082 2.356 -1.715
C 1.432 0.090 -0.302
N 3.108 0.235 1.124
N -1.595 0.724 -0.962
H -4.091 -1.215 0.127
S 3.651 -0.248 -1.684
Cl -4.260 -1.571 -2.898
B 4.445 0.139 1.741
C -2.497 -0.418 -1.111
C 1.877 0.389 1.749
C -3.630 -0.251 -0.074
S -0.414 1.060 -2.043
H 2.291 1.439 3.391
C 0.893 -0.109 -1.675
H -1.264 0.892 -0.016
O 4.567 -0.045 3.072
C -3.530 -0.101 -2.228
O -0.906 0.766 -3.349
H -3.184 0.503 -3.055
H -4.255 1.601 -1.082
O -1.845 -1.639 -1.227
H 0.025 -0.420 3.499
C -1.411 -2.183 0.011
C 0.455 0.561 3.676
C -4.424 0.530 -1.145
H 5.419 0.461 0.065
O 5.560 0.227 0.984
H -0.765 -1.490 0.555

Frequencies (harmonic, cm-1): 23, 29, 37, 56, 64, 76, 82, 107, 117, 131, 141, 153, 159, 164, 173, 199, 215, 226, 234, 256, 260, 280, 303, 312, 315, 332, 355, 365, 399, 435, 464, 506, 518, 526, 532, 556, 565, 604, 615, 630, 652, 668, 689, 693, 708, 725, 740, 745, 753, 798, 861, 884, 907, 916, 933, 950, 973, 996, 1001, 1017, 1045, 1069, 1082, 1087, 1110, 1120, 1163, 1165, 1167, 1178, 1180, 1186, 1192, 1203, 1219, 1240, 1243, 1266, 1270, 1283, 1295, 1308, 1313, 1338, 1362, 1393, 1395, 1416, 1456, 1459, 1474, 1478, 1485, 1489, 1493, 1501, 1505, 1510, 1525, 1528, 1590, 1623, 3023, 3044, 3069, 3078, 3087, 3093, 3095, 3124, 3142, 3145, 3156, 3164, 3165, 3191, 3496, 3519, 3735, 3844
Zero-point energy: 8.784 eV
Entropy at 298.15 K (vibrations below 60 cm^-1 counted as 60): 689.3 J/(mol K)
Rotational constants (GHz): 0.374, 0.117, 0.102